Bonds broken and formed (calculated, gas phase, 298.15 K, bond dissociation enthalpies in kcal/mol, ±0.5 kcal/mol)

C#CC=NOC(=O)CC1CC1 + methane, C → (2-oxopropyl)cyclopropane, CC(=O)CC1CC1 + C#CC=NO: ΔH 8.3 kcal/mol
  broken: C-O in C#CC=NOC(=O)CC1CC1 71.8, C-H in methane, C 104.7
  formed: C-C in (2-oxopropyl)cyclopropane, CC(=O)CC1CC1 84.1, O-H in C#CC=NO 84.1